# Calculated bond dissociation enthalpies of C=Cc1cscc1C(F)(F)F (gas phase, 298.15 K, some bonds left out, ±0.5 kcal/mol)

{"bond": "C-C", "radicals_formed": "vinyl radical ([CH]=C) + FC(F)(F)c1[c]csc1", "bond_dissociation_enthalpy_kcal_per_mol": 118.9}
{"bond": "C-C", "radicals_formed": "C=Cc1[c]csc1 + F[C](F)F", "bond_dissociation_enthalpy_kcal_per_mol": 111.2}
{"bond": "C-F", "radicals_formed": "C=Cc1cscc1[C](F)F + fluorine atom ([F])", "bond_dissociation_enthalpy_kcal_per_mol": 120.9}
{"bond": "C-H", "radicals_formed": "[CH]=Cc1cscc1C(F)(F)F + hydrogen atom ([H])", "bond_dissociation_enthalpy_kcal_per_mol": 111.2}
{"bond": "C-H", "radicals_formed": "C=[C]c1cscc1C(F)(F)F + hydrogen atom ([H])", "bond_dissociation_enthalpy_kcal_per_mol": 103.9}
{"bond": "C-H", "radicals_formed": "C=Cc1[c]scc1C(F)(F)F + hydrogen atom ([H])", "bond_dissociation_enthalpy_kcal_per_mol": 118.0}